Effects of one substituent (computed, gas phase, 298.15 K, ±0.02 eV)

Bond dissociation enthalpy:

substituent,molecule,product,bond dissociation enthalpy (eV)
4-aminophenyl,Nc1ccc(-c2ccc(-c3ccco3)cc2)cc1,Nc1ccc(-c2c[c]c(-c3ccco3)cc2)cc1 + [H],4.883
amino,2-(4-aminophenyl)furan (Nc1ccc(-c2ccco2)cc1),Nc1c[c]c(-c2ccco2)cc1 + [H],4.883
methoxy,2-(4-methoxyphenyl)furan (COc1ccc(-c2ccco2)cc1),COc1c[c]c(-c2ccco2)cc1 + [H],4.887
methyl,2-(4-methylphenyl)furan (Cc1ccc(-c2ccco2)cc1),Cc1c[c]c(-c2ccco2)cc1 + [H],4.927
isopropenyl,C=C(C)c1ccc(-c2ccco2)cc1,C=C(C)c1c[c]c(-c2ccco2)cc1 + [H],4.930
trifluoromethyl,2-(4-(trifluoromethyl)phenyl)furan (FC(F)(F)c1ccc(-c2ccco2)cc1),FC(F)(F)c1c[c]c(-c2ccco2)cc1 + [H],4.962

substituent,molecule,product,bond dissociation enthalpy (eV)
acetyl,CSC1CCN(C(C)=O)C(=O)C1,CSC1[CH]C(=O)N(C(C)=O)CC1 + [H],3.988
carbamoyl,CSC1CCN(C(N)=O)C(=O)C1,CSC1[CH]C(=O)N(C(N)=O)CC1 + [H],3.998
methoxycarbonyl,COC(=O)N1CCC(SC)CC1=O,COC(=O)N1CCC(SC)[CH]C1=O + [H],4.005
carboxy,CSC1CCN(C(=O)O)C(=O)C1,CSC1[CH]C(=O)N(C(=O)O)CC1 + [H],4.009
ethynyl,C#CN1CCC(SC)CC1=O,C#CN1CCC(SC)[CH]C1=O + [H],4.036
tert-butyl,CSC1CCN(C(C)(C)C)C(=O)C1,CSC1[CH]C(=O)N(C(C)(C)C)CC1 + [H],4.040
hydroxymethyl,CSC1CCN(CO)C(=O)C1,CSC1[CH]C(=O)N(CO)CC1 + [H],4.047
cyclopropyl,CSC1CCN(C2CC2)C(=O)C1,CSC1[CH]C(=O)N(C2CC2)CC1 + [H],4.058
benzyl,CSC1CCN(Cc2ccccc2)C(=O)C1,CSC1[CH]C(=O)N(Cc2ccccc2)CC1 + [H],4.067
acetamido,CSC1CCN(NC(C)=O)C(=O)C1,CSC1[CH]C(=O)N(NC(C)=O)CC1 + [H],4.070
acetoxy,CSC1CCN(OC(C)=O)C(=O)C1,CSC1[CH]C(=O)N(OC(C)=O)CC1 + [H],4.072
methoxy,CON1CCC(SC)CC1=O,CON1CCC(SC)[CH]C1=O + [H],4.086

Oxime formation with NO:

substituent,molecule,product,reaction enthalpy (eV)
nitro,COCC(=O)c1cccc([N+](=O)[O-])c1,COCC(=NO)c1cccc([N+](=O)[O-])c1 + O,-0.481
fluoro,COCC(=O)c1cccc(F)c1,COCC(=NO)c1cccc(F)c1 + O,-0.467
carboxy,COCC(=O)c1cccc(C(=O)O)c1,COCC(=NO)c1cccc(C(=O)O)c1 + O,-0.462
acetoxy,COCC(=O)c1cccc(OC(C)=O)c1,COCC(=NO)c1cccc(OC(C)=O)c1 + O,-0.449
carbamoyl,COCC(=O)c1cccc(C(N)=O)c1,COCC(=NO)c1cccc(C(N)=O)c1 + O,-0.448
ethyl,CCc1cccc(C(=O)COC)c1,CCc1cccc(C(COC)=NO)c1 + O,-0.445
tert-butyl,COCC(=O)c1cccc(C(C)(C)C)c1,COCC(=NO)c1cccc(C(C)(C)C)c1 + O,-0.444
benzyl,COCC(=O)c1cccc(Cc2ccccc2)c1,COCC(=NO)c1cccc(Cc2ccccc2)c1 + O,-0.443
amino,COCC(=O)c1cccc(N)c1,COCC(=NO)c1cccc(N)c1 + O,-0.440
aminomethyl,COCC(=O)c1cccc(CN)c1,COCC(=NO)c1cccc(CN)c1 + O,-0.439
isopropyl,COCC(=O)c1cccc(C(C)C)c1,COCC(=NO)c1cccc(C(C)C)c1 + O,-0.435
phenyl,COCC(=O)c1cccc(-c2ccccc2)c1,COCC(=NO)c1cccc(-c2ccccc2)c1 + O,-0.407